Distorted molecules, computed positions (Å), displacements from the relaxed shape (Å), forces (kJ/mol/Å, ±0.9) and work on the way back, half of force times distance (kJ/mol). Atoms in the order of the SMILES, hydrogens last

O=C1C=CC[C@@H](c2ccc([N+](=O)[O-])cc2)C1

Positions:
O1 2.661 2.994 1.893
C2 2.473 2.073 1.057
C3 3.449 1.772 -0.025
C4 3.204 0.804 -0.888
C5 1.880 0.001 -0.915
C6 0.816 0.840 -0.311
C7 -0.546 -0.044 -0.147
C8 -0.618 -1.228 0.650
C9 -1.721 -1.930 0.694
C10 -2.841 -1.563 -0.050
N11 -4.054 -2.320 0.039
O12 -5.038 -1.928 -0.630
O13 -4.044 -3.346 0.715
C14 -2.885 -0.391 -0.839
C15 -1.697 0.341 -0.875
C16 1.207 1.334 1.154
H17 4.380 2.295 0.124
H18 3.943 0.503 -1.551
H19 1.703 -0.178 -1.864
H20 2.097 -1.029 -0.384
H21 0.546 1.649 -0.771
H22 0.272 -1.483 1.156
H23 -1.775 -2.829 1.182
H24 -3.703 -0.112 -1.305
H25 -1.694 1.197 -1.391
H26 0.337 1.813 1.590
H27 1.470 0.399 1.752

Displacements:
O1 0.012 -0.071 0.055
C2 0.025 -0.073 -0.013
C3 0.025 -0.010 -0.050
C4 0.028 -0.001 -0.030
C5 -0.008 -0.040 -0.013
C6 0.066 0.038 -0.094
C7 -0.037 -0.021 -0.001
C8 -0.063 -0.028 0.041
C9 -0.013 0.038 0.027
C10 -0.021 -0.018 -0.007
N11 -0.010 0.035 0.030
O12 -0.028 0.036 0.000
O13 -0.023 0.024 0.026
C14 -0.069 -0.005 -0.040
C15 -0.047 -0.028 -0.032
C16 0.001 0.049 -0.007
H17 0.025 -0.037 0.100
H18 0.007 -0.037 0.033
H19 0.082 -0.003 0.074
H20 0.067 -0.098 0.034
H21 0.010 -0.036 0.053
H22 -0.044 0.040 -0.007
H23 -0.019 0.047 -0.064
H24 0.002 -0.020 0.030
H25 -0.064 -0.082 0.037
H26 -0.093 -0.039 -0.080
H27 0.013 -0.027 -0.039

Forces:
O1 37.8 -163.2 -167.3
C2 11.6 325.0 185.3
C3 -48.0 44.0 184.5
C4 -153.7 -91.9 52.0
C5 314.8 39.1 426.4
C6 -175.2 -580.2 555.4
C7 42.9 70.2 -70.0
C8 281.4 367.3 -147.2
C9 -301.9 -83.0 -110.2
C10 -14.6 190.4 -72.3
N11 -141.2 -73.9 -74.7
O12 113.2 -42.8 94.2
O13 -11.0 39.1 -10.3
C14 453.0 -232.2 319.0
C15 50.4 -275.8 221.0
C16 -3.8 -309.5 -141.7
H17 15.8 4.7 -45.9
H18 119.4 -43.8 -122.8
H19 -105.8 -115.8 -445.3
H20 -69.6 191.0 -76.5
H21 -111.0 426.5 -326.0
H22 61.9 -57.3 65.4
H23 -14.0 -186.4 134.1
H24 -365.0 119.1 -213.6
H25 20.2 298.0 -192.8
H26 44.0 43.5 28.5
H27 -51.7 97.8 -49.1

Work:
O1 -1.4
C2 12.9
C3 5.4
C4 2.9
C5 4.8
C6 42.9
C7 1.5
C8 17.0
C9 1.1
C10 1.3
N11 1.7
O12 2.4
O13 -0.5
C14 21.4
C15 0.9
C16 7.1
H17 2.2
H18 0.8
H19 20.6
H20 13.0
H21 16.9
H22 2.7
H23 8.5
H24 4.8
H25 16.4
H26 4.0
H27 0.7

Sum of the work: 212.1 kJ/mol. Energy above the relaxed shape: 206.2 kJ/mol

CO/C=C/N(C)CC(C)=O

Positions:
C1 3.005 -1.590 -0.243
O2 2.461 -0.435 -0.664
C3 1.487 0.233 -0.157
C4 0.523 -0.677 0.533
N5 -0.930 -0.018 0.664
C6 -0.904 -0.226 2.101
C7 -1.112 1.474 0.371
C8 -1.246 1.646 -1.155
C9 -1.804 0.643 -1.961
O10 -0.925 2.617 -1.392
H11 3.877 -1.955 -0.863
H12 2.831 -1.949 0.712
H13 2.225 -2.559 -0.811
H14 1.293 1.153 -0.561
H15 0.849 -1.611 0.723
H16 -2.138 -0.113 2.254
H17 -0.630 0.164 2.948
H18 -1.031 -1.435 2.568
H19 -1.816 1.680 0.884
H20 -0.069 2.165 0.772
H21 -1.158 -0.294 -1.936
H22 -2.619 0.337 -1.474
H23 -1.970 1.046 -2.913

Displacements:
C1 0.108 0.120 0.132
O2 -0.160 -0.060 0.076
C3 0.051 0.104 0.141
C4 0.027 -0.135 0.148
N5 -0.165 0.013 -0.088
C6 0.210 0.123 -0.028
C7 -0.134 0.114 -0.059
C8 -0.092 0.024 -0.095
C9 0.031 0.086 -0.088
O10 -0.133 -0.060 0.140
H11 0.002 -0.013 -0.081
H12 -0.086 -0.127 0.000
H13 0.072 -0.166 -0.019
H14 -0.037 -0.007 0.038
H15 0.209 -0.036 0.054
H16 0.022 -0.012 -0.048
H17 -0.135 -0.031 0.094
H18 -0.050 -0.018 0.271
H19 0.101 0.010 -0.015
H20 0.119 0.141 -0.033
H21 0.044 0.035 -0.032
H22 0.151 0.075 -0.075
H23 0.043 0.116 -0.037

Forces:
C1 -224.8 -466.9 -473.2
O2 495.6 150.9 -208.9
C3 -525.7 -653.3 395.7
C4 -12.1 992.2 -475.9
N5 484.0 -159.4 226.2
C6 -995.2 -610.6 -112.8
C7 1228.1 -520.6 -436.8
C8 -436.0 -1525.4 886.3
C9 266.2 -278.6 -167.5
O10 643.7 2054.6 -779.4
H11 -41.3 132.4 138.4
H12 54.0 19.7 222.2
H13 133.6 199.3 129.2
H14 -24.0 201.7 -71.2
H15 -24.7 -296.7 85.1
H16 208.4 13.4 54.8
H17 317.9 361.6 344.9
H18 95.5 263.5 -214.5
H19 -902.0 299.4 610.6
H20 -301.3 -184.1 -116.5
H21 -52.6 121.2 -33.9
H22 -356.5 -124.5 140.0
H23 -30.9 10.4 -142.6

Work:
C1 71.4
O2 52.1
C3 19.5
C4 102.4
N5 50.9
C6 140.5
C7 99.1
C8 40.3
C9 0.5
O10 159.0
H11 6.5
H12 3.6
H13 13.0
H14 1.6
H15 -5.1
H16 -0.9
H17 10.9
H18 33.8
H19 48.6
H20 29.0
H21 -1.5
H22 36.8
H23 -2.6

Sum of the work: 909.4 kJ/mol. Energy above the relaxed shape: 974.5 kJ/mol